Computed bond dissociation enthalpies (isolated molecules, 298.15 K, ±2 kJ/mol)

CC=CC(=O)CO:

bond	radicals formed	bond dissociation enthalpy (kJ/mol)
C-H	CC=CC(=O)[CH]O + [H]	334.9
C-C	CC=C[C]=O + [CH2]O	343.3
C-H	[CH2]C=CC(=O)CO + [H]	355.5
C-O	[CH2]C(=O)C=CC + [OH]	377.7
C-C	[CH]=CC + O=[C]CO	418.8
C-C	[CH3] + [CH]=CC(=O)CO	430.1
C-H	C[C]=CC(=O)CO + [H]	450.3
O-H	CC=CC(=O)C[O] + [H]	453.4
C-H	CC=[C]C(=O)CO + [H]	461.5

CC=CC(=O)Cc1ccccc1:

bond	radicals formed	bond dissociation enthalpy (kJ/mol)
C-C	CC=C[C]=O + [CH2]c1ccccc1	295.4
C-H	CC=CC(=O)[CH]c1ccccc1 + [H]	348.4
C-H	[CH2]C=CC(=O)Cc1ccccc1 + [H]	354.0
C-C	[CH2]C(=O)C=CC + [c]1ccccc1	403.7
C-C	[CH]=CC + O=[C]Cc1ccccc1	407.0
C-C	[CH3] + [CH]=CC(=O)Cc1ccccc1	428.9
C-H	C[C]=CC(=O)Cc1ccccc1 + [H]	451.0
C-H	CC=[C]C(=O)Cc1ccccc1 + [H]	454.2
C-H	CC=CC(=O)Cc1[c]cccc1 + [H]	470.0
C-H	CC=CC(=O)Cc1c[c]ccc1 + [H]	470.8
C-H	CC=CC(=O)Cc1cc[c]cc1 + [H]	472.5

CCC(=O)C=CC1CC1:

bond	radicals formed	bond dissociation enthalpy (kJ/mol)
C-C	[CH2]C + O=[C]C=CC1CC1	347.0
C-C	[CH3] + [CH2]C(=O)C=CC1CC1	352.5
C-H	C[CH]C(=O)C=CC1CC1 + [H]	380.1
C-H	CCC(=O)C=C[C]1CC1 + [H]	384.2
C-C	CC[C]=O + [CH]=CC1CC1	402.9
C-H	[CH2]CC(=O)C=CC1CC1 + [H]	427.7
C-H	CCC(=O)C=[C]C1CC1 + [H]	444.3
C-H	CCC(=O)C=CC1[CH]C1 + [H]	454.6
C-H	CCC(=O)[C]=CC1CC1 + [H]	460.6
C-C	[CH]=CC(=O)CC + [CH]1CC1	463.1

CCC(=O)C=CCC(=O)O:

bond	radicals formed	bond dissociation enthalpy (kJ/mol)
C-C	[CH2]C=CC(=O)CC + O=[C]O	312.5
C-H	CCC(=O)C=C[CH]C(=O)O + [H]	341.3
C-C	[CH2]C + O=[C]C=CCC(=O)O	350.9
C-C	[CH3] + [CH2]C(=O)C=CCC(=O)O	353.6
C-H	C[CH]C(=O)C=CCC(=O)O + [H]	377.5
C-C	CC[C]=O + [CH]=CCC(=O)O	403.6
C-C	[CH]=CC(=O)CC + [CH2]C(=O)O	404.5
C-H	[CH2]CC(=O)C=CCC(=O)O + [H]	426.4
C-H	CCC(=O)C=[C]CC(=O)O + [H]	450.1
C-O	CCC(=O)C=CC[C]=O + [OH]	458.2
C-H	CCC(=O)[C]=CCC(=O)O + [H]	458.7
O-H	CCC(=O)C=CCC([O])=O + [H]	462.5